Bond dissociation enthalpy by substituent, calculated (gas phase, 298.15 K, machine-learned potential, ±0.5 kcal/mol)

substituent: molecule, product, bond dissociation enthalpy (kcal/mol)
vinyl: C=CN1CCN(CO)CC1, C=CN1[CH]CN(CO)CC1 + [H], 86.0
phenyl: OCN1CCN(c2ccccc2)CC1, OCN1C[CH]N(c2ccccc2)CC1 + [H], 91.5
isopropyl: CC(C)N1CCN(CO)CC1, CC(C)N1[CH]CN(CO)CC1 + [H], 91.9
tert-butyl: CC(C)(C)N1CCN(CO)CC1, CC(C)(C)N1[CH]CN(CO)CC1 + [H], 92.5
aminomethyl: NCN1CCN(CO)CC1, NCN1[CH]CN(CO)CC1 + [H], 92.6
H: OCN1CCNCC1, OCN1C[CH]NCC1 + [H], 92.9
methyl: CN1CCN(CO)CC1, CN1[CH]CN(CO)CC1 + [H], 93.1
ethyl: CCN1CCN(CO)CC1, CCN1[CH]CN(CO)CC1 + [H], 93.1
acetyl: CC(=O)N1CCN(CO)CC1, CC(=O)N1[CH]CN(CO)CC1 + [H], 93.1
dimethylamino: CN(C)N1CCN(CO)CC1, CN(C)N1[CH]CN(CO)CC1 + [H], 93.2
hydroxymethyl: OCN1CCN(CO)CC1, OCN1[CH]CN(CO)CC1 + [H], 93.5
nitro: O=[N+]([O-])N1CCN(CO)CC1, O=[N+]([O-])N1[CH]CN(CO)CC1 + [H], 93.8
methylthio: CSN1CCN(CO)CC1, CSN1[CH]CN(CO)CC1 + [H], 93.9
methoxycarbonyl: COC(=O)N1CCN(CO)CC1, COC(=O)N1[CH]CN(CO)CC1 + [H], 94.3
formyl: O=CN1CCN(CO)CC1, O=CN1[CH]CN(CO)CC1 + [H], 94.4
ethynyl: C#CN1CCN(CO)CC1, C#CN1[CH]CN(CO)CC1 + [H], 94.6
carbamoyl: NC(=O)N1CCN(CO)CC1, NC(=O)N1[CH]CN(CO)CC1 + [H], 94.6
carboxy: O=C(O)N1CCN(CO)CC1, O=C(O)N1[CH]CN(CO)CC1 + [H], 94.8
mercapto: OCN1CCN(S)CC1, OCN1C[CH]N(S)CC1 + [H], 94.9
acetamido: CC(=O)NN1CCN(CO)CC1, CC(=O)NN1[CH]CN(CO)CC1 + [H], 95.0
amino: NN1CCN(CO)CC1, NN1[CH]CN(CO)CC1 + [H], 95.2
benzyl: OCN1CCN(Cc2ccccc2)CC1, OCN1C[CH]N(Cc2ccccc2)CC1 + [H], 95.2
cyano: N#CN1CCN(CO)CC1, N#CN1[CH]CN(CO)CC1 + [H], 95.9
methoxy: CON1CCN(CO)CC1, CON1[CH]CN(CO)CC1 + [H], 96.3
trifluoromethyl: OCN1CCN(C(F)(F)F)CC1, OCN1C[CH]N(C(F)(F)F)CC1 + [H], 96.4
acetoxy: CC(=O)ON1CCN(CO)CC1, CC(=O)ON1[CH]CN(CO)CC1 + [H], 96.4
hydroxy: OCN1CCN(O)CC1, OCN1C[CH]N(O)CC1 + [H], 96.5
chloro: OCN1CCN(Cl)CC1, OCN1C[CH]N(Cl)CC1 + [H], 96.6
cyclopropyl: OCN1CCN(C2CC2)CC1, OCN1C[CH]N(C2CC2)CC1 + [H], 96.9

tert-butyl: CC(C)(C)c1cc(C2CC2)ccn1, CC(C)(C)c1cc(C2CC2)c[c]n1 + [H], 106.4
dimethylamino: CN(C)c1cc(C2CC2)ccn1, CN(C)c1cc(C2CC2)c[c]n1 + [H], 106.5
vinyl: C=Cc1cc(C2CC2)ccn1, C=Cc1cc(C2CC2)c[c]n1 + [H], 106.7
isopropyl: CC(C)c1cc(C2CC2)ccn1, CC(C)c1cc(C2CC2)c[c]n1 + [H], 106.7
ethyl: CCc1cc(C2CC2)ccn1, CCc1cc(C2CC2)c[c]n1 + [H], 106.8
phenyl: c1ccc(-c2cc(C3CC3)ccn2)cc1, [c]1cc(C2CC2)cc(-c2ccccc2)n1 + [H], 106.8
aminomethyl: NCc1cc(C2CC2)ccn1, NCc1cc(C2CC2)c[c]n1 + [H], 106.9
cyclopropyl: c1cc(C2CC2)cc(C2CC2)n1, [c]1cc(C2CC2)cc(C2CC2)n1 + [H], 106.9
H: c1cc(C2CC2)ccn1, [c]1cc(C2CC2)ccn1 + [H], 107.2
benzyl: c1ccc(Cc2cc(C3CC3)ccn2)cc1, [c]1cc(C2CC2)cc(Cc2ccccc2)n1 + [H], 107.3
ethynyl: C#Cc1cc(C2CC2)ccn1, C#Cc1cc(C2CC2)c[c]n1 + [H], 107.3
amino: Nc1cc(C2CC2)ccn1, Nc1cc(C2CC2)c[c]n1 + [H], 107.3
trifluoromethyl: FC(F)(F)c1cc(C2CC2)ccn1, FC(F)(F)c1cc(C2CC2)c[c]n1 + [H], 107.4
methoxycarbonyl: COC(=O)c1cc(C2CC2)ccn1, COC(=O)c1cc(C2CC2)c[c]n1 + [H], 107.4
acetyl: CC(=O)c1cc(C2CC2)ccn1, CC(=O)c1cc(C2CC2)c[c]n1 + [H], 107.6
methylthio: CSc1cc(C2CC2)ccn1, CSc1cc(C2CC2)c[c]n1 + [H], 107.7
acetamido: CC(=O)Nc1cc(C2CC2)ccn1, CC(=O)Nc1cc(C2CC2)c[c]n1 + [H], 107.9
mercapto: Sc1cc(C2CC2)ccn1, Sc1cc(C2CC2)c[c]n1 + [H], 107.9
formyl: O=Cc1cc(C2CC2)ccn1, O=Cc1cc(C2CC2)c[c]n1 + [H], 108.0
methoxy: COc1cc(C2CC2)ccn1, COc1cc(C2CC2)c[c]n1 + [H], 108.0
carbamoyl: NC(=O)c1cc(C2CC2)ccn1, NC(=O)c1cc(C2CC2)c[c]n1 + [H], 108.1
cyano: N#Cc1cc(C2CC2)ccn1, N#Cc1cc(C2CC2)c[c]n1 + [H], 108.2
acetoxy: CC(=O)Oc1cc(C2CC2)ccn1, CC(=O)Oc1cc(C2CC2)c[c]n1 + [H], 108.2
chloro: Clc1cc(C2CC2)ccn1, Clc1cc(C2CC2)c[c]n1 + [H], 108.2
bromo: Brc1cc(C2CC2)ccn1, Brc1cc(C2CC2)c[c]n1 + [H], 108.3
hydroxymethyl: OCc1cc(C2CC2)ccn1, OCc1cc(C2CC2)c[c]n1 + [H], 108.4
methylsulfonyl: CS(=O)(=O)c1cc(C2CC2)ccn1, CS(=O)(=O)c1cc(C2CC2)c[c]n1 + [H], 108.5
hydroxy: Oc1cc(C2CC2)ccn1, Oc1cc(C2CC2)c[c]n1 + [H], 108.5
fluoro: Fc1cc(C2CC2)ccn1, Fc1cc(C2CC2)c[c]n1 + [H], 108.6
nitro: O=[N+]([O-])c1cc(C2CC2)ccn1, O=[N+]([O-])c1cc(C2CC2)c[c]n1 + [H], 108.8
carboxy: O=C(O)c1cc(C2CC2)ccn1, O=C(O)c1cc(C2CC2)c[c]n1 + [H], 109.1

2-hydroxyethyl: OCCCCCOc1ccccc1, OCCCC[CH]Oc1ccccc1 + [H], 96.1
chloromethyl: ClCCCCOc1ccccc1, ClCCC[CH]Oc1ccccc1 + [H], 96.2
tert-butyl: CC(C)(C)CCCOc1ccccc1, CC(C)(C)CC[CH]Oc1ccccc1 + [H], 96.4
H: CCCOc1ccccc1, CC[CH]Oc1ccccc1 + [H], 96.5
formyl: O=CCCCOc1ccccc1, O=CCC[CH]Oc1ccccc1 + [H], 96.7
propynyl: CC#CCCCOc1ccccc1, CC#CCC[CH]Oc1ccccc1 + [H], 96.7